Bond dissociation enthalpies, computed (isolated molecules, 298.15 K, some bonds left out, ±0.5 kcal/mol)

N=C(N)CCF:

bond: radicals formed | bond dissociation enthalpy (kcal/mol)
C-C: [CH2]C(=N)N + [CH2]F | 85.4
C-C: N=[C]N + [CH2]CF | 90.7
C-H: N=C(N)[CH]CF + hydrogen atom, [H] | 93.8
N-H: [N]=C(N)CCF + hydrogen atom, [H] | 95.7
C-N: N=[C]CCF + amino radical, [NH2] | 96.9
C-H: N=C(N)C[CH]F + hydrogen atom, [H] | 99.7
N-H: [NH]C(=N)CCF + hydrogen atom, [H] | 101.1
C-F: [CH2]CC(=N)N + fluorine atom, [F] | 113.2

CSCC(=O)N(C)COC(C)=O:

C-S: C[S] + [CH2]C(=O)N(C)COC(C)=O | 69.8
C-S: methyl radical, [CH3] + CC(=O)OCN(C)C(=O)C[S] | 75.6
C-C: [CH2]SC + CC(=O)OCN(C)[C]=O | 78.6
C-O: [CH2]N(C)C(=O)CSC + CC([O])=O | 83.7
C-H: CS[CH]C(=O)N(C)COC(C)=O + hydrogen atom, [H] | 87.7
C-N: CSCC(=O)[N]COC(C)=O + methyl radical, [CH3] | 90.4
C-N: C[N]C(=O)CSC + [CH2]OC(C)=O | 91.1
C-N: CSC[C]=O + C[N]COC(C)=O | 91.7
C-C: CSCC(=O)N(C)CO[C]=O + methyl radical, [CH3] | 93.4
C-H: [CH2]SCC(=O)N(C)COC(C)=O + hydrogen atom, [H] | 94.5
C-H: [CH2]N(COC(C)=O)C(=O)CSC + hydrogen atom, [H] | 95.1
C-H: CSCC(=O)N(C)[CH]OC(C)=O + hydrogen atom, [H] | 96.6
C-H: [CH2]C(=O)OCN(C)C(=O)CSC + hydrogen atom, [H] | 97.4
C-O: CSCC(=O)N(C)C[O] + acetyl radical, C[C]=O | 98.5

COC(=O)c1cnc(OC(C)=O)nc1:

C-O: COC(=O)c1cnc([O])nc1 + acetyl radical, C[C]=O | 87.4
C-O: methyl radical, [CH3] + CC(=O)Oc1ncc(C([O])=O)cn1 | 89.9
C-C: COC(=O)c1cnc(O[C]=O)nc1 + methyl radical, [CH3] | 93.3
C-H: [CH2]C(=O)Oc1ncc(C(=O)OC)cn1 + hydrogen atom, [H] | 98.8
C-O: COC(=O)c1cn[c]nc1 + CC([O])=O | 101.3
C-O: methoxy radical, C[O] + CC(=O)Oc1ncc([C]=O)cn1 | 101.8
C-H: COC(=O)c1[c]nc(OC(C)=O)nc1 + hydrogen atom, [H] | 108.6
C-C: CO[C]=O + CC(=O)Oc1nc[c]cn1 | 109.2

Oc1ncc(C2CC2)cn1:

C-H: Oc1ncc([C]2CC2)cn1 + hydrogen atom, [H] | 98.4
O-H: [O]c1ncc(C2CC2)cn1 + hydrogen atom, [H] | 99.1
C-H: Oc1n[c]c(C2CC2)cn1 + hydrogen atom, [H] | 106.3
C-H: Oc1ncc(C2[CH]C2)cn1 + hydrogen atom, [H] | 108.4
C-C: Oc1nc[c]cn1 + [CH]1CC1 | 115.3
C-O: hydroxyl radical, [OH] + [c]1ncc(C2CC2)cn1 | 117.6